**Conformers of CC#C/C=C/C=N/C#N (calculated, gas phase, atoms numbered as in the SMILES, hydrogens last, ±0.004 eV)**

conformer	shape	relative energy (eV)
1	C4-C5-C6-N7 -180°	0.000
2	C4-C5-C6-N7 0°	0.098